# Conformers (computed, isolated molecules, atoms numbered as in the SMILES, hydrogens last, machine-learned potential, ±0.004 eV)

## CC(=O)Oc1ccncc1C(C)=O

conformer: shape | ΔE (eV)
- 1: C1-C2-O4-C5 -168°; C2-O4-C5-C6 -120°; C9-C10-C11-C12 10° | 0.000
- 2: C1-C2-O4-C5 178°; C2-O4-C5-C6 -68°; C9-C10-C11-C12 154° | 0.071
- 3: C1-C2-O4-C5 5°; C2-O4-C5-C6 -99°; C9-C10-C11-C12 -151° | 0.242

## C=CCC[C@H](Br)CCc1ccccc1

- 1: C1-C2-C3-C4 -118°; C2-C3-C4-C5 60°; C3-C4-C5-Br6 -170°; C4-C5-C7-C8 -173°; C5-C7-C8-C9 61° | 0.000
- 2: C1-C2-C3-C4 118°; C2-C3-C4-C5 180°; C3-C4-C5-Br6 68°; C4-C5-C7-C8 -171°; C5-C7-C8-C9 59° | 0.043
- 3: C1-C2-C3-C4 114°; C2-C3-C4-C5 -62°; C3-C4-C5-Br6 -67°; C4-C5-C7-C8 56°; C5-C7-C8-C9 177° | 0.052
- 4: C1-C2-C3-C4 -113°; C2-C3-C4-C5 -63°; C3-C4-C5-Br6 -66°; C4-C5-C7-C8 -69°; C5-C7-C8-C9 -57° | 0.059
- 5: C1-C2-C3-C4 -116°; C2-C3-C4-C5 -176°; C3-C4-C5-Br6 70°; C4-C5-C7-C8 -59°; C5-C7-C8-C9 -59° | 0.070